Reaction enthalpies from bond strengths (calculated, isolated molecules, 298.15 K, bond dissociation enthalpies in kJ/mol, from a machine-learned potential, ±3 kJ/mol)

CC(CCc1ccccc1)CCc1ccccc1 + BrBr (bromine) → BrCc1ccccc1 + CC(CBr)CCc1ccccc1: ΔH -28.4 kJ/mol
  broken: C-C in CC(CCc1ccccc1)CCc1ccccc1 324.7, Br-Br in BrBr (bromine) 192.5
  formed: C-Br in BrCc1ccccc1 244.8, C-Br in CC(CBr)CCc1ccccc1 300.8